# Geometry of O=CCC[C@H](Br)C1CC1, C7H11BrO (computed, isolated molecules, Å, at the energy minimum)

20
O=CCC[C@H](Br)C1CC1
C -0.194 -1.919 -1.124
H -0.482 -2.484 -0.231
H 0.577 0.012 -1.669
C -0.650 0.278 0.068
H -1.000 -0.290 0.930
H -1.483 1.780 2.206
C 0.319 -0.539 -0.764
H 1.240 -0.633 -0.185
H 1.573 2.227 1.854
Br -2.299 0.615 -0.961
C 0.695 1.604 1.804
C -0.081 1.585 0.513
H 0.283 2.217 -0.287
C -0.652 2.266 1.716
C 0.806 -2.748 -1.876
H 0.468 -3.764 -2.149
O 1.911 -2.371 -2.182
H -1.100 -1.860 -1.734
H -0.692 3.344 1.715
H 0.761 0.678 2.357

Rotational constants (GHz): 1.316, 0.690, 0.477